Relaxed molecules: calculated positions (Å); atoms in no particular order

atom x y z
C1 0.666 1.471 2.378
H2 -1.217 2.615 -2.116
C3 -0.412 2.041 -0.116
H4 1.631 4.250 0.011
H5 -2.056 0.718 -0.745
H6 -1.153 2.664 0.376
H7 0.623 -5.123 -1.717
C8 -0.860 -1.627 -0.721
H9 -1.920 -1.765 -0.581
C10 0.153 -5.119 -0.736
H11 0.829 -0.429 -0.986
H12 -0.132 2.118 2.748
C13 -0.794 -3.964 -0.645
H14 1.509 1.521 3.066
O15 -0.115 -2.793 -0.769
H16 2.355 3.911 1.583
H17 0.612 4.219 1.464
C18 -0.488 1.992 -1.621
H19 -0.390 -6.043 -0.579
C20 -0.246 -0.456 -0.851
O21 -1.983 -4.034 -0.491
H22 0.940 -5.009 0.007
P23 1.211 1.960 0.695
C24 -0.982 0.820 -0.821
H25 0.306 0.444 2.353
C26 1.468 3.758 0.970
H27 0.443 1.858 -2.154

Bonds of each atom but hydrogen, with their lengths:
C1: H12 1.092, H14 1.089, P23 1.835, H25 1.089
C3: H6 1.086, C18 1.508, P23 1.816, C24 1.521
C8: H9 1.078, O15 1.385, C20 1.329
C10: H7 1.088, C13 1.496, H19 1.083, H22 1.088
C13: C10 1.496, O15 1.359, O21 1.201
O15: C8 1.385, C13 1.359
C18: H2 1.079, C3 1.508, C24 1.503, H27 1.081
C20: C8 1.329, H11 1.084, C24 1.473
O21: C13 1.201
P23: C1 1.835, C3 1.816, C26 1.837
C24: C3 1.521, H5 1.082, C18 1.503, C20 1.473
C26: H4 1.090, H16 1.089, H17 1.091, P23 1.837

Double bonds: C8=C20, C13=O21

C8=C20 E: O15 and C24 on opposite sides

SMILES: CC(=O)O/C=C/[C@@H]1C[C@@H]1P(C)C

Atoms in the order of the SMILES: C10, C13, O21, O15, C8, C20, C24, C18, C3, P23, C26, C1


atom x y z
O1 -0.236 -0.762 0.035
F2 1.341 -0.060 -3.087
C3 -1.067 -0.331 2.221
H4 0.075 2.231 1.320
C5 -0.420 0.135 1.056
C6 -1.620 -0.717 3.221
C7 0.698 -0.876 -2.182
C8 0.395 -0.089 -0.959
H9 1.350 -1.720 -1.954
C10 0.620 1.202 -0.611
H11 -2.108 -1.058 4.100
C12 0.087 1.348 0.706
H13 1.102 1.945 -1.220
H14 -0.216 -1.249 -2.644

Bonds of each atom but hydrogen, with their lengths:
O1: C5 1.371, C8 1.356
F2: C7 1.378
C3: C5 1.412, C6 1.206
C5: O1 1.371, C3 1.412, C12 1.360
C6: C3 1.206, H11 1.062
C7: F2 1.378, C8 1.486, H9 1.091, H14 1.090
C8: O1 1.356, C7 1.486, C10 1.356
C10: C8 1.356, C12 1.428, H13 1.075
C12: H4 1.076, C5 1.360, C10 1.428

Triple bond: C3#C6
Aromatic bonds: O1:C5, O1:C8, C5:C12, C8:C10, C10:C12

SMILES: C#Cc1ccc(CF)o1

Atoms in the order of the SMILES: C6, C3, C5, C12, C10, C8, C7, F2, O1


atom x y z
H1 -0.886 -4.590 0.305
C2 -0.044 0.849 0.218
C3 -1.025 -1.903 -0.254
C4 3.992 1.949 -0.368
H5 -2.902 -1.148 0.332
H6 -2.094 2.384 1.037
C7 -1.463 0.459 0.424
C8 2.200 1.115 1.079
H9 2.910 1.045 1.890
H10 -3.055 -3.693 -0.246
C11 -1.852 -0.927 0.164
H12 -1.393 -4.028 -1.959
C13 1.714 1.669 -1.226
C14 -2.368 1.358 0.841
C15 2.621 1.575 -0.170
C16 0.390 1.304 -1.028
H17 -0.317 1.373 -1.843
N18 5.098 2.251 -0.529
H19 0.543 0.392 2.229
C20 0.874 0.751 1.265
H21 2.049 2.025 -2.188
H22 0.020 -1.648 -0.413
H23 -3.400 1.072 0.990
Si24 -1.612 -3.634 -0.554

Bonds of each atom but hydrogen, with their lengths:
C2: C7 1.486, C16 1.396, C20 1.396
C3: C11 1.346, H22 1.087, Si24 1.852
C4: C15 1.435, N18 1.158
C7: C2 1.486, C11 1.463, C14 1.342
C8: H9 1.080, C15 1.396, C20 1.388
C11: C3 1.346, H5 1.086, C7 1.463
C13: C15 1.395, C16 1.388, H21 1.079
C14: H6 1.080, C7 1.342, H23 1.081
C15: C4 1.435, C8 1.396, C13 1.395
C16: C2 1.396, C13 1.388, H17 1.081
N18: C4 1.158
C20: C2 1.396, C8 1.388, H19 1.081
Si24: H1 1.476, C3 1.852, H10 1.477, H12 1.476

Double bonds: C3=C11, C7=C14
Triple bond: C4#N18
Aromatic bonds: C2:C16, C2:C20, C8:C15, C8:C20, C13:C15, C13:C16

C11=C3 E: C7 and Si24 on opposite sides

SMILES: C=C(/C=C/[SiH3])c1ccc(C#N)cc1

Atoms in the order of the SMILES: C14, C7, C11, C3, Si24, C2, C20, C8, C15, C4, N18, C13, C16


atom x y z
O1 2.724 -1.461 0.008
O2 1.841 0.349 -0.979
O3 -0.751 0.731 0.636
H4 -2.727 1.341 0.488
H5 -1.542 2.497 1.174
H6 0.245 -2.200 -0.285
C7 1.700 -0.658 -0.344
H8 3.523 -1.059 -0.357
H9 -1.587 2.174 -0.587
C10 -1.724 1.754 0.407
C11 0.393 -1.220 0.160
H12 0.471 -1.339 1.241
C13 -0.755 -0.315 -0.181
S14 -1.814 -0.594 -1.383

Bonds of each atom but hydrogen, with their lengths:
O1: C7 1.348, H8 0.966
O2: C7 1.199
O3: C10 1.430, C13 1.327
C7: O1 1.348, O2 1.199, C11 1.509
C10: O3 1.430, H4 1.088, H5 1.083, H9 1.088
C11: H6 1.086, C7 1.509, H12 1.090, C13 1.501
C13: O3 1.327, C11 1.501, S14 1.626
S14: C13 1.626

Double bonds: O2=C7, C13=S14

SMILES: COC(=S)CC(=O)O

Atoms in the order of the SMILES: C10, O3, C13, S14, C11, C7, O2, O1